Computed conformers (gas phase, atoms numbered as in the SMILES, hydrogens last, ±0.1 kcal/mol):

O=Cc1cccc(NC(=O)c2ccccc2)c1

{"conformer": "1", "shape": "O1-C2-C3-C4 -180°; C6-C7-N8-C9 -11°; C7-N8-C9-O10 0°; N8-C9-C11-C12 -29°", "delta_e_kcal_per_mol": 0.00}
{"conformer": "2", "shape": "O1-C2-C3-C4 0°; C6-C7-N8-C9 169°; C7-N8-C9-O10 0°; N8-C9-C11-C12 -29°", "delta_e_kcal_per_mol": 0.44}
{"conformer": "3", "shape": "O1-C2-C3-C4 0°; C6-C7-N8-C9 -1°; C7-N8-C9-O10 -1°; N8-C9-C11-C12 156°", "delta_e_kcal_per_mol": 0.81}
{"conformer": "4", "shape": "O1-C2-C3-C4 179°; C6-C7-N8-C9 166°; C7-N8-C9-O10 0°; N8-C9-C11-C12 -28°", "delta_e_kcal_per_mol": 1.45}
{"conformer": "5", "shape": "O1-C2-C3-C4 -179°; C6-C7-N8-C9 -31°; C7-N8-C9-O10 158°; N8-C9-C11-C12 -37°", "delta_e_kcal_per_mol": 3.87}

C=CC(=C)c1ccc([N+](=O)[O-])cc1

{"conformer": "1", "shape": "C1-C2-C3-C4 180°; C2-C3-C5-C6 -90°; C7-C8-N9-O10 -180°", "delta_e_kcal_per_mol": 0.00}
{"conformer": "2", "shape": "C1-C2-C3-C4 -40°; C2-C3-C5-C6 148°; C7-C8-N9-O10 1°", "delta_e_kcal_per_mol": 0.69}
{"conformer": "3", "shape": "C1-C2-C3-C4 -33°; C2-C3-C5-C6 44°; C7-C8-N9-O10 179°", "delta_e_kcal_per_mol": 1.98}

CN(CC#C[C@H]1CCNCO1)c1cnncc1OCc1cccs1

{"conformer": "1", "shape": "C1-N2-C3-C4 -87°; C1-N2-C12-C13 1°; C16-C17-O18-C19 14°; C17-O18-C19-C20 168°; O18-C19-C20-C21 115°; C5 on C6 equatorial", "delta_e_kcal_per_mol": 0.00}
{"conformer": "2", "shape": "C1-N2-C3-C4 -62°; C1-N2-C12-C13 127°; C16-C17-O18-C19 15°; C17-O18-C19-C20 65°; O18-C19-C20-C21 -134°; C5 on C6 equatorial", "delta_e_kcal_per_mol": 1.98}
{"conformer": "3", "shape": "C1-N2-C3-C4 -64°; C1-N2-C12-C13 130°; C16-C17-O18-C19 111°; C17-O18-C19-C20 175°; O18-C19-C20-C21 100°; C5 on C6 equatorial", "delta_e_kcal_per_mol": 2.66}
{"conformer": "4", "shape": "C1-N2-C3-C4 172°; C1-N2-C12-C13 39°; C16-C17-O18-C19 -128°; C17-O18-C19-C20 -149°; O18-C19-C20-C21 -81°; C5 on C6 equatorial", "delta_e_kcal_per_mol": 2.98}
{"conformer": "5", "shape": "C1-N2-C3-C4 -65°; C1-N2-C12-C13 -118°; C16-C17-O18-C19 -115°; C17-O18-C19-C20 -141°; O18-C19-C20-C21 111°; C5 on C6 equatorial", "delta_e_kcal_per_mol": 3.44}

O=C(O)c1ccnc([N+](=O)[O-])n1

{"conformer": "1", "shape": "O1-C2-O3-H13 -180°; O1-C2-C4-C5 0°; N7-C8-N9-O10 0°; hydrogen bond O3-H···N12 2.04 Å", "delta_e_kcal_per_mol": 0.00}
{"conformer": "2", "shape": "O1-C2-O3-H13 0°; O1-C2-C4-C5 0°; N7-C8-N9-O10 2°", "delta_e_kcal_per_mol": 2.59}
{"conformer": "3", "shape": "O1-C2-O3-H13 0°; O1-C2-C4-C5 180°; N7-C8-N9-O10 180°", "delta_e_kcal_per_mol": 4.16}

C1CC[C@]23CNC[C@H]2CCC[C@@H]3C1

{"conformer": "1", "shape": "C5 on C4 axial; C8 on C4 equatorial; C11 on C12 axial; C3 on C4 axial; C5 on C4 equatorial; C7 on C8 axial; C13 on C12 equatorial", "delta_e_kcal_per_mol": 0.00}
{"conformer": "2", "shape": "C5 on C4 equatorial; C8 on C4 axial; C11 on C12 equatorial; C3 on C4 equatorial; C5 on C4 axial; C7 on C8 equatorial; C13 on C12 axial", "delta_e_kcal_per_mol": 1.30}
{"conformer": "3", "shape": "differs in other angles", "delta_e_kcal_per_mol": 4.84}
{"conformer": "4", "shape": "differs in other angles", "delta_e_kcal_per_mol": 6.51}

C1CC[C@]23CNC[C@@H]2CCC[C@@H]3C1

{"conformer": "1", "shape": "C5 on C4 axial; C8 on C4 equatorial; C11 on C12 axial; C3 on C4 axial; C5 on C4 equatorial; C7 on C8 equatorial; C13 on C12 equatorial", "delta_e_kcal_per_mol": 0.00}
{"conformer": "2", "shape": "differs in other angles", "delta_e_kcal_per_mol": 6.38}
{"conformer": "3", "shape": "differs in other angles", "delta_e_kcal_per_mol": 7.76}